**Bond lengths and angles (calculated, gas phase, atoms numbered as in the SMILES, hydrogens last)**

C(=C/[C@H]1CCCN[C@@H]2CCCN[C@H]12)/c1noc(CC2CCCC2)n1

{"bond": "C1=C2", "length_angstrom": 1.340}
{"bond": "C2-C3", "length_angstrom": 1.503}
{"bond": "C3-C4", "length_angstrom": 1.535}
{"bond": "C4-C5", "length_angstrom": 1.527}
{"bond": "C5-C6", "length_angstrom": 1.526}
{"bond": "C6-N7", "length_angstrom": 1.454}
{"bond": "N7-C8", "length_angstrom": 1.459}
{"bond": "C8-C9", "length_angstrom": 1.532}
{"bond": "C9-C10", "length_angstrom": 1.525}
{"bond": "C10-C11", "length_angstrom": 1.521}
{"bond": "C11-N12", "length_angstrom": 1.456}
{"bond": "N12-C13", "length_angstrom": 1.460}
{"bond": "C1-C14", "length_angstrom": 1.455}
{"bond": "C14:N15", "length_angstrom": 1.310}
{"bond": "N15:O16", "length_angstrom": 1.401}
{"bond": "O16:C17", "length_angstrom": 1.336}
{"bond": "C17-C18", "length_angstrom": 1.484}
{"bond": "C18-C19", "length_angstrom": 1.530}
{"bond": "C19-C20", "length_angstrom": 1.542}
{"bond": "C20-C21", "length_angstrom": 1.548}
{"bond": "C21-C22", "length_angstrom": 1.536}
{"bond": "C22-C23", "length_angstrom": 1.525}
{"bond": "C17:N24", "length_angstrom": 1.296}
{"bond": "C13-C3", "length_angstrom": 1.550}
{"bond": "N24:C14", "length_angstrom": 1.381}
{"bond": "C13-C8", "length_angstrom": 1.535}
{"bond": "C23-C19", "length_angstrom": 1.528}

{"angle": "C2-C1-C14", "value_degrees": 127.5}
{"angle": "C1-C2-C3", "value_degrees": 130.2}
{"angle": "C2-C3-C4", "value_degrees": 108.2}
{"angle": "C2-C3-C13", "value_degrees": 108.7}
{"angle": "C4-C3-C13", "value_degrees": 116.1}
{"angle": "C3-C4-C5", "value_degrees": 114.1}
{"angle": "C4-C5-C6", "value_degrees": 115.2}
{"angle": "C5-C6-N7", "value_degrees": 116.8}
{"angle": "C6-N7-C8", "value_degrees": 114.4}
{"angle": "N7-C8-C9", "value_degrees": 110.3}
{"angle": "N7-C8-C13", "value_degrees": 113.7}
{"angle": "C9-C8-C13", "value_degrees": 108.0}
{"angle": "C8-C9-C10", "value_degrees": 111.4}
{"angle": "C9-C10-C11", "value_degrees": 110.0}

CS(=O)(=O)/C=C\[C@H](O)c1ccc(C(F)(F)F)cc1

{"bond": "C1-S2", "length_angstrom": 1.762}
{"bond": "S2=O3", "length_angstrom": 1.444}
{"bond": "S2=O4", "length_angstrom": 1.431}
{"bond": "S2-C5", "length_angstrom": 1.763}
{"bond": "C5=C6", "length_angstrom": 1.335}
{"bond": "C6-C7", "length_angstrom": 1.507}
{"bond": "C7-O8", "length_angstrom": 1.407}
{"bond": "C7-C9", "length_angstrom": 1.519}
{"bond": "C9:C10", "length_angstrom": 1.397}
{"bond": "C10:C11", "length_angstrom": 1.386}
{"bond": "C11:C12", "length_angstrom": 1.393}
{"bond": "C12-C13", "length_angstrom": 1.500}
{"bond": "C13-F14", "length_angstrom": 1.338}
{"bond": "C13-F15", "length_angstrom": 1.341}
{"bond": "C13-F16", "length_angstrom": 1.336}
{"bond": "C12:C17", "length_angstrom": 1.388}
{"bond": "C17:C18", "length_angstrom": 1.391}
{"bond": "C18:C9", "length_angstrom": 1.391}

{"angle": "C1-S2-O3", "value_degrees": 108.0}
{"angle": "C1-S2-O4", "value_degrees": 108.5}
{"angle": "C1-S2-C5", "value_degrees": 105.3}
{"angle": "O3-S2-O4", "value_degrees": 118.9}
{"angle": "O3-S2-C5", "value_degrees": 109.4}
{"angle": "O4-S2-C5", "value_degrees": 105.9}
{"angle": "S2-C5-C6", "value_degrees": 128.4}
{"angle": "C5-C6-C7", "value_degrees": 131.7}
{"angle": "C6-C7-O8", "value_degrees": 115.5}
{"angle": "C6-C7-C9", "value_degrees": 109.5}
{"angle": "O8-C7-C9", "value_degrees": 112.9}
{"angle": "C7-C9-C10", "value_degrees": 120.3}
{"angle": "C7-C9-C18", "value_degrees": 120.2}
{"angle": "C10-C9-C18", "value_degrees": 119.5}

COC/C=C/C=C/F

{"bond": "C1-O2", "length_angstrom": 1.408}
{"bond": "O2-C3", "length_angstrom": 1.405}
{"bond": "C3-C4", "length_angstrom": 1.491}
{"bond": "C4=C5", "length_angstrom": 1.337}
{"bond": "C5-C6", "length_angstrom": 1.451}
{"bond": "C6=C7", "length_angstrom": 1.330}
{"bond": "C7-F8", "length_angstrom": 1.342}

{"angle": "C1-O2-C3", "value_degrees": 111.4}
{"angle": "O2-C3-C4", "value_degrees": 110.6}
{"angle": "C3-C4-C5", "value_degrees": 124.4}
{"angle": "C4-C5-C6", "value_degrees": 123.1}
{"angle": "C5-C6-C7", "value_degrees": 121.8}
{"angle": "C6-C7-F8", "value_degrees": 121.5}

COC/C=C\C=C/F

{"bond": "C1-O2", "length_angstrom": 1.411}
{"bond": "O2-C3", "length_angstrom": 1.417}
{"bond": "C3-C4", "length_angstrom": 1.497}
{"bond": "C4=C5", "length_angstrom": 1.342}
{"bond": "C5-C6", "length_angstrom": 1.453}
{"bond": "C6=C7", "length_angstrom": 1.332}
{"bond": "C7-F8", "length_angstrom": 1.342}

{"angle": "C1-O2-C3", "value_degrees": 112.0}
{"angle": "O2-C3-C4", "value_degrees": 112.0}
{"angle": "C3-C4-C5", "value_degrees": 126.9}
{"angle": "C4-C5-C6", "value_degrees": 125.9}
{"angle": "C5-C6-C7", "value_degrees": 123.7}
{"angle": "C6-C7-F8", "value_degrees": 121.8}